Relaxed molecules: calculated positions (Å); atoms in the order of the SMILES, hydrogens last

# C[Si](C)(C)[C@H](F)CC#N

{"atoms": ["C", "Si", "C", "C", "C", "F", "C", "C", "N", "H", "H", "H", "H", "H", "H", "H", "H", "H", "H", "H", "H"],
 "positions": [[-1.464, -1.351, -0.313], [-0.425, 0.185, -0.49], [-1.462, 1.63, -1.035], [1.006, -0.096, -1.652], [0.297, 0.662, 1.217], [0.7, 2.01, 1.153], [1.536, -0.104, 1.68], [1.251, -1.523, 1.878], [0.998, -2.642, 2.018], [-2.265, -1.204, 0.411], [-1.927, -1.597, -1.271], [-0.875, -2.21, 0.008], [-0.863, 2.539, -1.097], [-1.898, 1.441, -2.018], [-2.28, 1.814, -0.338], [1.672, 0.768, -1.674], [1.59, -0.972, -1.365], [0.646, -0.262, -2.667], [-0.468, 0.602, 1.997], [1.9, 0.317, 2.617], [2.33, -0.006, 0.939]]}

# C=C[C@H](COC)C[C@@H](C=C)c1ccco1

{"atoms": ["C", "C", "C", "C", "O", "C", "C", "C", "C", "C", "C", "C", "C", "C", "O", "H", "H", "H", "H", "H", "H", "H", "H", "H", "H", "H", "H", "H", "H", "H", "H", "H", "H"],
 "positions": [[-1.007, -1.781, -2.302], [-1.51, -1.498, -1.101], [-0.691, -1.195, 0.117], [-0.952, -2.272, 1.174], [-0.307, -2.038, 2.407], [1.098, -2.138, 2.318], [-1.014, 0.189, 0.677], [-0.611, 1.339, -0.26], [-0.954, 2.662, 0.365], [-1.875, 3.495, -0.115], [0.84, 1.264, -0.596], [1.526, 1.206, -1.765], [2.916, 1.129, -1.42], [2.966, 1.146, -0.067], [1.711, 1.227, 0.457], [-1.648, -2.0, -3.144], [0.062, -1.798, -2.468], [-2.589, -1.48, -0.965], [0.363, -1.228, -0.17], [-0.654, -3.248, 0.774], [-2.018, -2.309, 1.402], [1.483, -2.103, 3.333], [1.533, -1.313, 1.748], [1.394, -3.085, 1.854], [-2.086, 0.262, 0.877], [-0.505, 0.313, 1.635], [-1.154, 1.243, -1.202], [-0.412, 2.916, 1.27], [-2.426, 3.262, -1.017], [-2.099, 4.431, 0.378], [1.092, 1.214, -2.749], [3.758, 1.072, -2.087], [3.77, 1.114, 0.645]]}

# Cc1ccc(C[C@H](O)[C@H](O)Cl)cc1

{"atoms": ["C", "C", "C", "C", "C", "C", "C", "O", "C", "O", "Cl", "C", "C", "H", "H", "H", "H", "H", "H", "H", "H", "H", "H", "H", "H", "H"],
 "positions": [[-2.629, 0.639, -3.11], [-1.816, 0.587, -1.849], [-0.662, 1.354, -1.706], [0.082, 1.321, -0.53], [-0.311, 0.519, 0.539], [0.514, 0.435, 1.796], [1.313, -0.858, 1.87], [2.039, -0.978, 3.082], [2.266, -1.093, 0.704], [2.927, -2.287, 0.833], [3.461, 0.295, 0.649], [-1.467, -0.249, 0.398], [-2.205, -0.217, -0.777], [-2.009, 0.902, -3.965], [-3.102, -0.32, -3.312], [-3.42, 1.387, -3.032], [-0.337, 1.984, -2.524], [0.981, 1.917, -0.447], [1.198, 1.283, 1.855], [-0.13, 0.464, 2.677], [0.629, -1.708, 1.859], [2.646, -0.231, 3.125], [1.768, -1.066, -0.259], [3.153, -2.375, 1.768], [-1.794, -0.878, 1.218], [-3.096, -0.826, -0.866]]}